## Computed reaction energies (gas phase, 298.15 K, ±3 kJ/mol)

reaction: ΔH (kJ/mol); Gibbs energy of reaction (kJ/mol); log10 K
- CC(C)CC(=O)N(C)CC(C)(C)C + chlorine (ClCl) ⇌ CC(C)C(Cl)C(=O)N(C)CC(C)(C)C + hydrogen chloride (Cl): -117; -113; 19.8
- CC(C)CC(=O)N(C)CC(C)C + methane (C) ⇌ isobutane (CC(C)C) + CC(C)CC(=O)N(C)C: 22; 11; -2.0
- CC(C)CC(=O)N(C)CC(F)(F)F + chlorine (ClCl) ⇌ CC(C)CC(=O)N(CCl)CC(F)(F)F + hydrogen chloride (Cl): -128; -125; 21.8
- CC(C)CC(=O)N(C)CC(N)=O + methane (C) ⇌ CCN(C)C(=O)CC(C)C + formamide (NC=O): 44; 31; -5.5